Enthalpies of isomers (calculated, isolated molecules, 298.15 K)

C11H21NOS (±0.6 kcal/mol):

isomer                             ΔH relative to the lowest isomer listed (kcal/mol)
OCC[C@@H]1CSCCC[C@H]2NCC[C@H]12    9.1
OCC[C@@H]1C[C@@H]2CCSC[C@H]2CCN1   1.5
CC[C@@H]1CCN[C@]2(SC)CCCO[C@@H]12  0.0

C9H10FNO (±0.2 kcal/mol):

isomer                 ΔH relative to the lowest isomer listed (kcal/mol)
C/N=C(\O)Cc1ccc(F)cc1  0.8
C/N=C(/O)Cc1ccc(F)cc1  0.0

C10H19NO (±0.2 kcal/mol):

isomer                           ΔH relative to the lowest isomer listed (kcal/mol)
OCC[C@@H]1C[C@H]2CCCC[C@H]2N1    0.9
OCC[C@@H]1C[C@@H]2CCCC[C@H]2N1   0.3
OCC[C@@H]1C[C@H]2CCCC[C@@H]2N1   0.2
OCC[C@@H]1C[C@@H]2CCCC[C@@H]2N1  0.0

C5H9NOSi (±0.4 kcal/mol):

isomer                   ΔH relative to the lowest isomer listed (kcal/mol)
N#CCCO/C=C/[SiH3]        14.4
C=C[C@@](O)(C#N)C[SiH3]  12.4
N#CC[SiH2]C[C@@H]1CO1    12.1
C=C(/C=C/[SiH3])C(N)=O   0.0

C5H12BFN2O4S2 (±0.2 kcal/mol):

isomer                                            ΔH relative to the lowest isomer listed (kcal/mol)
CS(=O)(=O)[C@@H]1S[C@H](B(O)O)[C@@H](F)[C@@H]1NN  5.1
CS(=O)(=O)[C@@H]1S[C@@H](B(O)O)[C@H](F)[C@H]1NN   5.1
CS(=O)(=O)[C@@H]1S[C@H](B(O)O)[C@H](F)[C@@H]1NN   2.9
CS(=O)(=O)[C@@H]1S[C@H](B(O)O)[C@@H](F)[C@H]1NN   0.0

C16H25NO2S (±0.3 kcal/mol):

isomer                                                             ΔH relative to the lowest isomer listed (kcal/mol)
C[C@@H]1[C@@H]2O[C@H]2CCC[C@@H]1/C=C\[C@@H]1NC[C@H]2OCC[C@@H]2S1   17.2
C[C@@H]1[C@@H]2O[C@@H]2CCC[C@@H]1/C=C\[C@H]1NC[C@H]2OCC[C@H]2S1    4.0
C[C@@H]1[C@@H]2O[C@@H]2CCC[C@@H]1/C=C\[C@H]1NC[C@@H]2OCC[C@H]2S1   1.3
C[C@@H]1[C@@H]2O[C@@H]2CCC[C@@H]1/C=C/[C@@H]1NC[C@H]2OCC[C@@H]2S1  0.0

C8H10O4 (±0.5 kcal/mol):

isomer                         ΔH relative to the lowest isomer listed (kcal/mol)
O=C(O)OC[C@@H]1CC[C@@H]1C#CO   45.1
C=C[C@@H](O)/C=C/C(=O)C(=O)OC  30.5
C=C/C=C(\C(=O)O)C(=O)COC       22.1
C=C/C=C(\OC)C(=O)OC(C)=O       19.7
CC(=O)CC(=C=O)CCC(=O)O         0.0

C14H15N5O4S (±1 kcal/mol):

isomer                                                      ΔH relative to the lowest isomer listed (kcal/mol)
C#C[C@@H]1[C@@H]2CCCN[C@@H]2O[C@H]1S(=O)(=O)Nc1cc2nonc2cn1  96.1
CCOc1c(C(=O)[C@@H](C#N)[C@H](C)Oc2cc(N)ns2)cnnc1O           29.6
Cc1cc(N(C)c2nnco2)c(C#N)c(CC(N)=O)c1S(C)(=O)=O              5.1
CC(C)c1cc(/C=C(/CCC(=O)O)c2nnsn2)c(C(=O)O)nn1               0.0